# Acidities, calculated (gas phase, 298.15 K, from a machine-learned potential, ±2 kJ/mol)

## O=C(O)CC(=O)c1cccc(S)c1

| ion formed | atom | deprotonation enthalpy (kJ/mol) |
| --- | --- | --- |
| O=C(O)[CH-]C(=O)c1cccc(S)c1 | C | 1356.3 |
| O=C(O)CC(=O)c1cccc([S-])c1 | S | 1358.6 |
| O=C([O-])CC(=O)c1cccc(S)c1 | O | 1394.7 |

## O=C(O)c1cccc(C(=O)CC(F)(F)F)c1

| ion formed | atom | deprotonation enthalpy (kJ/mol) |
| --- | --- | --- |
| O=C([O-])c1cccc(C(=O)CC(F)(F)F)c1 | O | 1379.0 |
| O=C(O)c1cccc(C(=O)[CH-]C(F)(F)F)c1 | C | 1422.3 |

## O=C(O)c1cccc(C(=O)CCl)c1

| ion formed | atom | deprotonation enthalpy (kJ/mol) |
| --- | --- | --- |
| O=C([O-])c1cccc(C(=O)CCl)c1 | O | 1384.3 |
| O=C(O)c1cccc(C(=O)[CH-]Cl)c1 | C | 1448.4 |

## O=C(O)c1cccc(C(=O)CS)c1

| ion formed | atom | deprotonation enthalpy (kJ/mol) |
| --- | --- | --- |
| O=C([O-])c1cccc(C(=O)CS)c1 | O | 1384.6 |
| O=C(O)c1cccc(C(=O)C[S-])c1 | S | 1412.3 |
| O=C(O)c1cccc(C(=O)[CH-]S)c1 | C | 1439.3 |

## O=C(O)c1cccc(C(=O)Cc2ccccc2)c1

| ion formed | atom | deprotonation enthalpy (kJ/mol) |
| --- | --- | --- |
| O=C([O-])c1cccc(C(=O)Cc2ccccc2)c1 | O | 1394.5 |
| O=C(O)c1cccc(C(=O)[CH-]c2ccccc2)c1 | C | 1427.0 |

## O=CCC(=O)c1cccc(C(=O)O)c1

| ion formed | atom | deprotonation enthalpy (kJ/mol) |
| --- | --- | --- |
| O=C[CH-]C(=O)c1cccc(C(=O)O)c1 | C | 1378.9 |
| O=CCC(=O)c1cccc(C(=O)[O-])c1 | O | 1381.4 |

## O=CCC(=O)c1cccc(C(F)(F)F)c1

| ion formed | atom | deprotonation enthalpy (kJ/mol) |
| --- | --- | --- |
| O=C[CH-]C(=O)c1cccc(C(F)(F)F)c1 | C | 1372.3 |

## O=CCC(=O)c1cccc(C2CC2)c1

| ion formed | atom | deprotonation enthalpy (kJ/mol) |
| --- | --- | --- |
| O=C[CH-]C(=O)c1cccc(C2CC2)c1 | C | 1397.9 |